Enthalpies of isomers, calculated (gas phase, 298.15 K)

**C11H7N (±0.9 kJ/mol)**

isomer: ΔH relative to the lowest isomer listed (kJ/mol)
C#Cc1ccccc1/C=C\C#N: 1.8
C#Cc1ccccc1/C=C/C#N: 0.0

**C14H21NO2S (±1.2 kJ/mol)**

CSC(=O)[C@@H](C(=O)[C@@H]1CCC[C@@H](C#N)C1)C(C)C: 5.3
CSC(=O)[C@@H](C(=O)[C@@H]1CCC[C@H](C#N)C1)C(C)C: 8.2
CSC(=O)[C@@H](C(=O)[C@H]1CCC[C@H](C#N)C1)C(C)C: 1.7
CSC(=O)[C@@H](C(=O)[C@H]1CCC[C@@H](C#N)C1)C(C)C: 0.0

**C13H19N3O (±3 kJ/mol)**

C[C@@H]1CC[C@@H](O)N[C@]1(C)/C=C/c1cccnn1: 212.3
CC(C)(C)C[C@@H]1Cc2ncnc(CC(N)=O)c21: 91.1
O=C(NCc1ccncc1)NC1CCCCC1: 0.0
C(=C/[C@@H]1CCCC[C@H]2CCC[C@@H]21)/c1nnon1: 357.6
O=C(NCNc1ccccc1)NC1CCCC1: 11.8
C#C[C@@H]1N[C@@H]2CC[C@H](C=O)N[C@@]23C[C@H](CN)[C@@H]13: 369.1

**C15H28O2 (±1.1 kJ/mol)**

C1CCOC[C@@H](CCC[C@H]2CCCOC2)CC1: 8.3
C1CCOC[C@@H](CCC[C@@H]2CCCOC2)CC1: 0.0